# Conformers, calculated (gas phase, atoms numbered as in the SMILES, hydrogens last, ±0.4 kJ/mol)

## COc1ccc([C@@H](Br)CCO)cc1

conformer  shape                                                                                            ΔE (kJ/mol)
1          C1-O2-C3-C4 -1°; C5-C6-C7-Br8 118°; C6-C7-C9-C10 60°; C7-C9-C10-O11 60°; C9-C10-O11-H24 -177°    0.00
2          C1-O2-C3-C4 179°; C5-C6-C7-Br8 -74°; C6-C7-C9-C10 171°; C7-C9-C10-O11 -60°; C9-C10-O11-H24 169°  0.23
3          C1-O2-C3-C4 -1°; C5-C6-C7-Br8 120°; C6-C7-C9-C10 63°; C7-C9-C10-O11 59°; C9-C10-O11-H24 68°      1.36
4          C1-O2-C3-C4 -1°; C5-C6-C7-Br8 104°; C6-C7-C9-C10 168°; C7-C9-C10-O11 -59°; C9-C10-O11-H24 -69°   3.12
5          C1-O2-C3-C4 0°; C5-C6-C7-Br8 -75°; C6-C7-C9-C10 168°; C7-C9-C10-O11 -59°; C9-C10-O11-H24 -69°    3.77

## COc1ccc([C@@H](Br)C[SiH3])cc1

conformer  shape                                                     ΔE (kJ/mol)
1          C1-O2-C3-C4 -1°; C5-C6-C7-Br8 -69°; C6-C7-C9-Si10 59°     0.00
2          C1-O2-C3-C4 -1°; C5-C6-C7-Br8 112°; C6-C7-C9-Si10 178°    2.99
3          C1-O2-C3-C4 -179°; C5-C6-C7-Br8 90°; C6-C7-C9-Si10 176°   4.17
4          C1-O2-C3-C4 -2°; C5-C6-C7-Br8 -41°; C6-C7-C9-Si10 -55°    8.43
5          C1-O2-C3-C4 -179°; C5-C6-C7-Br8 -45°; C6-C7-C9-Si10 -55°  8.55

## COc1ccc([C@@H](Br)C[Si](C)(C)C)cc1

conformer  shape                                                                          ΔE (kJ/mol)
1          C1-O2-C3-C4 -1°; C5-C6-C7-Br8 114°; C6-C7-C9-Si10 62°; C7-C9-Si10-C11 48°      0.00
2          C1-O2-C3-C4 180°; C5-C6-C7-Br8 114°; C6-C7-C9-Si10 62°; C7-C9-Si10-C11 167°    0.61
3          C1-O2-C3-C4 180°; C5-C6-C7-Br8 99°; C6-C7-C9-Si10 173°; C7-C9-Si10-C11 -151°   8.07
4          C1-O2-C3-C4 -180°; C5-C6-C7-Br8 84°; C6-C7-C9-Si10 172°; C7-C9-Si10-C11 -150°  8.39
5          C1-O2-C3-C4 -1°; C5-C6-C7-Br8 -24°; C6-C7-C9-Si10 -50°; C7-C9-Si10-C11 -51°    13.06